Calculated positions (Å), relaxed molecules. Atoms in no particular order

Positions:
H1 1.425 0.028 -2.537
C2 -1.422 2.822 0.328
S3 -1.013 0.660 -1.280
C4 1.799 -2.885 -1.069
F5 -1.211 3.468 1.479
C6 -0.716 1.481 0.333
O7 2.052 -1.779 -1.922
H8 1.815 -2.575 -0.023
H9 0.350 1.687 0.417
C10 0.067 -0.706 -1.090
H11 0.719 0.176 2.247
H12 -0.219 -1.488 -0.403
H13 2.593 -3.598 -1.255
C14 -1.184 0.622 1.461
F15 -2.744 2.694 0.180
C16 1.165 -0.772 -1.858
H17 -0.721 -0.608 3.102
H18 0.833 -3.333 -1.300
C19 -0.351 0.030 2.315
F20 -0.984 3.612 -0.656
H21 -2.253 0.465 1.529

Bonds of each atom but hydrogen, with their lengths:
C2: F5 1.337, C6 1.516, F15 1.336, F20 1.336
S3: C6 1.834, C10 1.752
C4: O7 1.419, H8 1.091, H13 1.083, H18 1.090
F5: C2 1.337
C6: C2 1.516, S3 1.834, H9 1.089, C14 1.493
O7: C4 1.419, C16 1.343
C10: S3 1.752, H12 1.079, C16 1.342
C14: C6 1.493, C19 1.332, H21 1.083
F15: C2 1.336
C16: H1 1.081, O7 1.343, C10 1.342
C19: H11 1.082, C14 1.332, H17 1.079
F20: C2 1.336

Double bonds: C10=C16, C14=C19

C6 [C@@H]: H9, S3, C2 clockwise seen from C14
C10=C16 E: S3 and O7 on opposite sides

SMILES: C=C[C@@H](S/C=C/OC)C(F)(F)F

Atoms in the order of the SMILES: C19, C14, C6, S3, C10, C16, O7, C4, C2, F15, F5, F20

Positions:
H1 -1.697 0.648 -3.636
H2 2.553 -1.440 2.843
C3 2.780 -0.171 1.119
H4 -3.291 -0.262 0.462
C5 0.717 0.375 0.080
H6 -2.262 1.496 -2.175
H7 -1.218 -1.697 2.647
B8 -1.520 -0.596 1.137
O9 -0.315 -0.831 -2.039
O10 -2.385 -0.012 0.264
C11 -0.528 0.338 -1.899
C12 -1.391 1.204 -2.758
C13 0.040 -0.376 1.037
C14 2.096 0.488 0.110
O15 -1.978 -1.384 2.139
H16 2.604 1.075 -0.641
H17 3.856 -0.117 1.188
H18 -0.855 2.106 -3.041
O19 0.018 1.079 -0.885
C20 2.052 -0.910 2.044
N21 0.726 -1.013 2.010

Bonds of each atom but hydrogen, with their lengths:
C3: C14 1.386, H17 1.080, C20 1.390
C5: C13 1.392, C14 1.384, O19 1.384
B8: O10 1.361, C13 1.579, O15 1.355
O9: C11 1.196
O10: H4 0.960, B8 1.361
C11: O9 1.196, C12 1.494, O19 1.369
C12: H1 1.083, H6 1.088, C11 1.494, H18 1.087
C13: C5 1.392, B8 1.579, N21 1.350
C14: C3 1.386, C5 1.384, H16 1.080
O15: H7 0.966, B8 1.355
O19: C5 1.384, C11 1.369
C20: H2 1.082, C3 1.390, N21 1.330
N21: C13 1.350, C20 1.330

Double bond: O9=C11
Aromatic bonds: C3:C14, C3:C20, C5:C13, C5:C14, C13:N21, C20:N21

SMILES: CC(=O)Oc1cccnc1B(O)O

Atoms in the order of the SMILES: C12, C11, O9, O19, C5, C14, C3, C20, N21, C13, B8, O15, O10